Calculated proton affinity by substituent (gas phase, 298.15 K, from a machine-learned potential, ±0.02 eV):

| substituent | molecule | product | proton affinity (eV) |
| --- | --- | --- | --- |
| methylthio | CSN1CCN(OC(C)=O)CC1 | CSN1CC[NH+](OC(C)=O)CC1 | 9.691 |
| phenyl | CC(=O)ON1CCN(c2ccccc2)CC1 | CC(=O)O[NH+]1CCN(c2ccccc2)CC1 | 9.704 |
| aminomethyl | CC(=O)ON1CCN(CN)CC1 | CC(=O)O[NH+]1CCN(CN)CC1 | 9.821 |
| cyano | CC(=O)ON1CCN(C#N)CC1 | CC(=O)O[NH+]1CCN(C#N)CC1 | 9.229 |
| H | CC(=O)ON1CCNCC1 | CC(=O)O[NH+]1CCNCC1 | 9.751 |
| trifluoromethyl | CC(=O)ON1CCN(C(F)(F)F)CC1 | CC(=O)O[NH+]1CCN(C(F)(F)F)CC1 | 9.428 |
| methoxycarbonyl | COC(=O)N1CCN(OC(C)=O)CC1 | COC(=O)N1CC[NH+](OC(C)=O)CC1 | 9.561 |
| isopropyl | CC(=O)ON1CCN(C(C)C)CC1 | CC(=O)O[NH+]1CCN(C(C)C)CC1 | 9.816 |